**Enthalpies of homolysis of CN(C)C1CCN(Cl)C1, computed (gas phase, 298.15 K, some bonds left out, from a machine-learned potential, ±0.5 kcal/mol)**

bond	radicals formed	enthalpy of homolysis (kcal/mol)
C-H	CN(C)C1[CH]CN(Cl)C1 + hydrogen atom, [H]	99.4
C-H	[CH2]N(C)C1CCN(Cl)C1 + hydrogen atom, [H]	93.4
C-H	CN(C)[C]1CCN(Cl)C1 + hydrogen atom, [H]	91.4
C-N	methyl radical, [CH3] + C[N]C1CCN(Cl)C1	78.4
C-N	C[N]C + ClN1C[CH]CC1	77.8
Cl-N	CN(C)C1CC[N]C1 + chlorine atom, [Cl]	55.6